Heats of reaction (calculated, isolated molecules, 298.15 K, ±2 to 5 kJ/mol)

reaction: type | heat of reaction (kJ/mol) | Gibbs energy of reaction (kJ/mol)
C=CC(Cl)CC(C=C)C(=O)O + hydrogen, [H][H] ⇌ C=CC(Cl)CC(CC)C(=O)O: hydrogenation of the C=C bond | -128 | -91
C=CC(Cl)CC(C=C)C(=O)O + hydrogen, [H][H] ⇌ C=CC(CC(Cl)CC)C(=O)O: hydrogenation of the C=C bond | -133 | -96
C=CC(Cl)CC(C=C)C(=O)O + methanol, CO ⇌ C=CC(Cl)CC(C=C)C(=O)OC + water, O: esterification with methanol | -21 | -15
C=CC(Cl)CC(C=C)C(=O)O + 1,3-butadiene, C=CC=C ⇌ C=CC(Cl)CC(C(=O)O)C1CC=CCC1: Diels-Alder reaction with 1,3-butadiene | -166 | -101
COC=CSC + hydrogen bromide, Br ⇌ COCC(Br)SC: addition of hydrogen bromide to the C=C bond | -56 | -9
COC=CSC + bromine, BrBr ⇌ COC(Br)C(Br)SC: addition of bromine to the C=C bond | -115 | -65
COC=CSC + chlorine, ClCl ⇌ COC=CSCCl + hydrogen chloride, Cl: chlorination of a saturated carbon | -114 | -109
COC=CSC + hydrogen chloride, Cl ⇌ COCC(Cl)SC: addition of hydrogen chloride to the C=C bond | -46 | 1
Nc1ccc(F)o1 + chlorine, ClCl ⇌ Nc1oc(F)cc1Cl + hydrogen chloride, Cl: chlorination of the aromatic ring | -112 | -110
Nc1ccc(F)o1 + nitric acid, O[N+](=O)[O-] ⇌ Nc1oc(F)cc1[N+](=O)[O-] + water, O: nitration of the aromatic ring with nitric acid | -140 | -132
Nc1ccc(F)o1 + nitric acid, O[N+](=O)[O-] ⇌ Nc1cc([N+](=O)[O-])c(F)o1 + water, O: nitration of the aromatic ring with nitric acid | -106 | -100
Nc1ccc(F)o1 + chlorine, ClCl ⇌ Nc1cc(Cl)c(F)o1 + hydrogen chloride, Cl: chlorination of the aromatic ring | -103 | -101
NC(=O)C=C=CCS + hydrogen bromide, Br ⇌ NC(=O)C=CC(Br)CS: addition of hydrogen bromide to the C=C bond | -117 | -73
NC(=O)C=C=CCS + bromine, BrBr ⇌ NC(=O)C=C(Br)C(Br)CS: addition of bromine to the C=C bond | -148 | -98
NC(=O)C=C=CCS + hydrogen chloride, Cl ⇌ NC(=O)C=C(Cl)CCS: addition of hydrogen chloride to the C=C bond | -107 | -62
NC(=O)C=C=CCS + 1,3-butadiene, C=CC=C ⇌ NC(=O)C1CC=CCC1=CCS: Diels-Alder reaction with 1,3-butadiene | -214 | -149
COC(=O)COC(=O)C(N)F + chlorine, ClCl ⇌ COC(=O)C(Cl)OC(=O)C(N)F + hydrogen chloride, Cl: chlorination of a saturated carbon | -102 | -99
COC(=O)COC(=O)C(N)F + water, O ⇌ COC(=O)CO + NC(F)C(=O)O: hydrolysis of the C(=O)-O bond | 6 | -2
COC(=O)COC(=O)C(N)F + chlorine, ClCl ⇌ COC(=O)COC(=O)C(N)(F)Cl + hydrogen chloride, Cl: chlorination of a saturated carbon | -115 | -111
COC(=O)COC(=O)C(N)F + water, O ⇌ methanol, CO + NC(F)C(=O)OCC(=O)O: hydrolysis of the C(=O)-O bond | 22 | 17
c1cc(NCC23CCCCC2CCNC3)c2sncc2c1 + chlorine, ClCl ⇌ Clc1ccc2cnsc2c1NCC12CCCCC1CCNC2 + hydrogen chloride, Cl: chlorination of the aromatic ring | -112 | -110
c1cc(NCC23CCCCC2CCNC3)c2sncc2c1 + chlorine, ClCl ⇌ ClC1CCCC2(CNc3cccc4cnsc34)CNCCC12 + hydrogen chloride, Cl: chlorination of a saturated carbon | -118 | -116
c1cc(NCC23CCCCC2CCNC3)c2sncc2c1 + nitric acid, O[N+](=O)[O-] ⇌ O=[N+]([O-])c1ccc2cnsc2c1NCC12CCCCC1CCNC2 + water, O: nitration of the aromatic ring with nitric acid | -128 | -123
c1cc(NCC23CCCCC2CCNC3)c2sncc2c1 + nitric acid, O[N+](=O)[O-] ⇌ O=[N+]([O-])c1ccc(NCC23CCCCC2CCNC3)c2sncc12 + water, O: nitration of the aromatic ring with nitric acid | -120 | -115